Vibrations, computed (isolated molecules, harmonic)

O=C(O)[C@H](O)[C@H](O)Cc1cccs1, C8H10O4S

Frequencies (harmonic, cm-1): 35, 49, 66, 94, 96, 180, 237, 287, 317, 341, 371, 383, 404, 482, 494, 529, 555, 582, 606, 658, 706, 718, 747, 758, 764, 845, 869, 886, 918, 921, 1023, 1063, 1070, 1099, 1108, 1157, 1168, 1220, 1251, 1264, 1286, 1298, 1313, 1349, 1382, 1399, 1411, 1444, 1479, 1482, 1488, 1575, 1826, 2992, 3024, 3058, 3124, 3205, 3226, 3256, 3580, 3700, 3780
Zero-point energy: 111.5 kcal/mol
Entropy at 298.15 K (vibrations below 60 cm^-1 counted as 60): 467.9 J/(mol K)
Rotational constants (GHz): 1.723, 0.333, 0.314

C=C(O)CSC, C4H8OS

Frequencies (harmonic, cm-1): 79, 102, 160, 211, 292, 390, 472, 513, 570, 721, 739, 776, 840, 871, 893, 984, 987, 1014, 1184, 1256, 1273, 1361, 1373, 1437, 1461, 1476, 1489, 1732, 3048, 3055, 3121, 3139, 3154, 3176, 3274, 3702
Zero-point energy: 71.9 kcal/mol
Entropy at 298.15 K (vibrations below 60 cm^-1 counted as 60): 356.7 J/(mol K)
Rotational constants (GHz): 4.781, 1.871, 1.778

C#C[C@]1(C(=O)Nc2cccnc2)CCC[C@]2(OC)CCNC[C@H]2C1, C19H25N3O2

Frequencies (harmonic, cm-1): 12, 27, 30, 39, 64, 71, 100, 109, 151, 154, 167, 174, 196, 223, 248, 255, 263, 293, 322, 328, 347, 357, 366, 383, 414, 414, 451, 476, 490, 516, 519, 530, 542, 558, 583, 611, 623, 637, 644, 667, 691, 704, 722, 753, 798, 806, 822, 824, 857, 873, 901, 907, 918, 923, 953, 964, 972, 992, 1007, 1008, 1037, 1039, 1041, 1051, 1066, 1100, 1116, 1118, 1128, 1136, 1139, 1165, 1170, 1180, 1182, 1186, 1210, 1216, 1221, 1233, 1242, 1258, 1259, 1272, 1296, 1300, 1323, 1325, 1346, 1360, 1363, 1368, 1375, 1389, 1393, 1401, 1404, 1432, 1445, 1466, 1476, 1486, 1491, 1496, 1499, 1504, 1510, 1512, 1516, 1519, 1521, 1575, 1633, 1640, 1741, 2158, 2964, 2966, 3012, 3026, 3029, 3037, 3040, 3044, 3047, 3066, 3072, 3076, 3082, 3083, 3090, 3100, 3129, 3137, 3138, 3182, 3205, 3254, 3456, 3532, 3578
Zero-point energy: 263.2 kcal/mol
Entropy at 298.15 K (vibrations below 60 cm^-1 counted as 60): 642.9 J/(mol K)
Rotational constants (GHz): 0.582, 0.114, 0.106

C#C[C@]1(C(=O)Nc2cccnc2)CCC[C@]2(OC)CCNC[C@@H]2C1, C19H25N3O2

Frequencies (harmonic, cm-1): 14, 28, 43, 62, 76, 103, 114, 116, 141, 160, 175, 196, 209, 233, 252, 258, 290, 297, 305, 332, 352, 361, 367, 381, 404, 413, 435, 475, 498, 504, 516, 521, 537, 563, 572, 587, 608, 640, 650, 662, 665, 715, 721, 763, 797, 811, 820, 826, 863, 868, 882, 903, 914, 921, 931, 935, 962, 976, 997, 999, 1005, 1038, 1050, 1062, 1066, 1078, 1090, 1117, 1122, 1134, 1138, 1156, 1173, 1180, 1185, 1190, 1212, 1218, 1227, 1238, 1250, 1258, 1264, 1285, 1298, 1306, 1321, 1341, 1350, 1353, 1363, 1368, 1379, 1387, 1394, 1396, 1412, 1416, 1444, 1472, 1477, 1479, 1483, 1489, 1494, 1496, 1501, 1503, 1513, 1518, 1519, 1571, 1633, 1640, 1748, 2160, 3010, 3024, 3030, 3034, 3035, 3039, 3047, 3054, 3059, 3072, 3073, 3079, 3084, 3089, 3092, 3105, 3129, 3134, 3136, 3182, 3206, 3255, 3456, 3494, 3591
Zero-point energy: 263.3 kcal/mol
Entropy at 298.15 K (vibrations below 60 cm^-1 counted as 60): 634.6 J/(mol K)
Rotational constants (GHz): 0.381, 0.152, 0.142